**Geometry (calculated, isolated molecules, Å, at the energy minimum)**

49
C16H25FN4O2S
C -2.578 -2.374 -3.548
H -2.766 -0.464 -0.683
C 1.736 1.832 2.973
C 1.306 -1.906 0.204
C -0.540 1.801 -1.426
C -2.685 1.433 0.067
H 6.002 -1.156 2.297
F 4.589 1.009 2.014
C 4.159 -0.215 1.699
H 0.582 -2.301 0.916
C 5.015 -1.301 1.880
H -0.145 0.122 3.787
H 0.083 1.453 1.682
S -1.587 2.830 -0.365
H 1.097 2.256 3.747
H -3.554 -2.821 -3.724
N 4.687 -2.544 1.554
O -0.731 -0.470 -2.318
O -0.439 -0.242 -0.106
C -1.029 0.358 -1.234
H -0.766 -0.569 -4.318
H -2.368 1.056 1.043
C 2.914 -0.443 1.184
H -3.363 -0.546 -3.039
H 2.095 1.358 0.365
H 1.331 -0.246 -1.152
H 2.551 1.306 3.471
N -2.442 0.450 -0.984
C 1.747 0.447 0.860
H 2.167 2.653 2.401
C 0.377 -0.267 2.913
H -4.766 1.011 0.368
C -4.134 1.861 0.108
H 0.506 1.890 -1.144
H -2.208 -2.702 -2.572
C 2.659 -1.781 0.837
N -2.684 -0.929 -3.679
H 1.313 -2.555 -0.668
H -0.327 -0.869 2.344
H -1.644 0.834 -3.659
H -4.435 2.248 -0.862
C 0.964 -0.451 -0.146
N 3.491 -2.794 1.005
H -4.283 2.634 0.862
H -0.654 2.109 -2.461
H -1.895 -2.750 -4.310
H 1.180 -0.914 3.274
C 0.927 0.891 2.088
C -1.455 -0.232 -3.546

Structure: CNCO[C@@]1(O[C@@H]2Cc3nncc(F)c3[C@@H]2C(C)C)CS[C@@H](C)N1

49
C16H25FN4O2S
S -0.132 4.138 0.510
H -3.273 -1.263 1.794
C 0.099 -3.705 -1.187
C -0.136 1.461 0.416
C 2.628 -1.407 -0.807
H -3.772 0.425 1.599
C -0.771 -4.518 -0.457
H 1.817 1.883 0.656
O 0.312 0.337 -0.303
H 2.128 0.983 -2.136
C -1.070 0.149 2.204
C 1.922 -1.173 -2.140
C -1.781 -0.601 -1.192
H 0.049 -1.284 -3.140
O -1.247 1.198 1.208
H -0.414 0.802 -2.181
H -0.193 0.389 2.799
H 2.683 3.938 1.511
H 3.455 0.134 -2.923
C 0.387 -1.233 -2.097
H -4.233 -0.482 3.050
F 1.231 -4.232 -1.662
C -0.382 -0.037 -1.485
C -0.516 2.665 -0.469
H -2.305 -0.064 -0.408
H 3.700 -1.501 -0.981
C -0.243 -2.400 -1.384
H 0.091 2.665 -1.372
H 2.293 -2.324 -0.326
C 2.376 0.136 -2.777
H 1.906 0.294 -3.749
H 2.222 -1.987 -2.806
H -0.004 3.001 2.626
H -0.519 -5.551 -0.263
C 1.966 3.813 2.322
N -2.304 -2.819 -0.171
H -2.346 0.894 3.558
N -2.217 0.047 3.024
H 2.420 3.222 3.117
C -1.490 -2.034 -0.851
N -1.924 -4.090 0.036
H 2.459 -0.586 -0.116
C -3.440 -0.325 2.323
H -2.385 -0.564 -2.102
H 1.726 4.799 2.716
H -0.911 -0.795 1.681
N 0.992 1.836 1.245
C 0.717 3.128 1.821
H -1.571 2.637 -0.728

Structure: CNCO[C@@]1(O[C@@H]2Cc3nncc(F)c3[C@@H]2C(C)C)CS[C@H](C)N1

44
C13H23ClN3O3P
H -4.250 -2.581 0.991
C -2.364 -0.979 1.052
H -0.975 -2.535 2.616
H -2.028 -2.273 4.028
H 2.129 1.182 0.436
C -0.871 2.917 1.384
C -0.864 0.788 -2.593
C -0.583 0.805 0.564
H -2.649 3.218 2.569
H 2.454 -2.310 -1.062
H -1.060 -0.934 3.378
H 4.586 1.167 0.357
H 0.904 1.660 -1.726
H 3.367 -2.423 0.448
P 0.454 -0.370 -0.423
C 4.590 0.080 0.267
C -2.059 2.520 1.990
H -3.392 -0.608 -0.796
N -0.136 2.069 0.674
H 4.707 -0.343 1.265
H -4.326 -0.242 0.669
N -0.704 1.344 -3.938
C -1.785 0.415 1.172
C 0.523 0.660 -1.971
Cl 1.999 -0.512 2.041
C 2.082 0.098 0.340
O -2.747 -1.503 2.306
H 3.242 0.003 -1.393
H 1.077 0.283 -3.751
H 5.457 -0.208 -0.326
H -1.634 -1.645 0.583
C 3.313 -0.429 -0.391
H -1.514 1.155 -4.510
O -4.192 -2.236 0.095
H 4.215 -2.252 -1.090
H -1.298 -0.208 -2.694
H -0.506 3.931 1.476
H -0.586 2.348 -3.901
H -1.513 1.383 -1.944
O 1.388 0.002 -2.878
C 3.332 -1.945 -0.531
C -1.636 -1.825 3.120
N -2.520 1.281 1.883
C -3.629 -0.949 0.212

Structure: CO[C@@H](CO)c1nccnc1[P@@]([C@@H](O)CN)[C@@H](Cl)C(C)C

44
C13H23ClN3O3P
C 0.022 0.324 -3.157
H -0.932 -2.270 -1.222
C 0.205 -1.598 1.222
H -4.336 1.179 -1.424
C -3.327 -0.346 -2.035
C 1.884 0.668 0.954
C 4.101 0.701 2.135
C -0.822 0.815 0.262
C 3.872 -0.640 0.024
H 3.232 -1.285 -0.578
C -1.092 -2.314 0.826
H 1.445 1.036 1.877
P 0.646 -0.288 -0.044
C -2.040 0.492 -2.043
H 4.481 1.561 1.586
H 0.801 -0.402 -3.369
H -1.920 -1.602 0.882
N -2.806 1.990 -0.369
H -0.274 -0.278 2.563
N -0.901 1.326 1.505
H -3.331 -0.933 -2.951
H -2.183 1.303 -2.765
H -1.928 2.551 2.810
C -2.829 2.522 0.848
H 4.752 -1.212 0.316
H -0.388 -3.653 -0.547
H -1.286 -3.070 1.587
H -3.618 3.228 1.066
H 2.808 -0.970 1.860
O 0.150 -1.148 2.563
N -1.105 -2.942 -0.484
H 4.950 0.092 2.444
H 1.023 -2.324 1.173
C 3.156 -0.119 1.265
H 0.452 1.133 -2.561
Cl 2.233 2.158 -0.010
O -4.492 0.446 -2.031
H 4.199 0.189 -0.604
O -1.002 -0.359 -2.451
C -1.888 2.165 1.801
H -3.305 -1.042 -1.189
H -0.374 0.729 -4.090
H 3.596 1.062 3.031
C -1.828 1.124 -0.676

Structure: CO[C@@H](CO)c1nccnc1[P@@]([C@H](Cl)C(C)C)[C@@H](O)CN

15
C5H4F3NO2
H -1.274 0.696 1.169
O 1.405 -1.184 -1.649
H 1.623 0.389 0.624
N -0.344 0.306 -1.729
H -0.130 1.986 0.834
H -0.538 0.219 -2.714
O -1.958 1.871 -1.250
C 0.660 -0.411 -1.112
C -1.057 1.157 -0.900
F -0.714 -1.852 0.928
F 1.415 -2.101 1.158
C 0.424 -1.224 1.248
C 0.645 -0.014 0.368
F 0.325 -0.853 2.531
C -0.481 1.015 0.496

Structure: O=C1C[C@@H](C(F)(F)F)C(=O)N1